Bond dissociation enthalpies, computed (gas phase, 298.15 K, from a machine-learned potential, ±1.9 kJ/mol)

**O=C1CC(CO)CCN1CO**

| bond | radicals formed | bond dissociation enthalpy (kJ/mol) |
| --- | --- | --- |
| C-C | O=C1C[CH]CCN1CO + [CH2]O | 360 |
| C-H | O=C1CC(CO)C[CH]N1CO + [H] | 383 |
| C-H | O=C1CC(CO)CCN1[CH]O + [H] | 386 |
| C-O | [CH2]N1CCC(CO)CC1=O + [OH] | 389 |
| C-H | O=C1[CH]C(CO)CCN1CO + [H] | 394 |
| C-O | [CH2]C1CCN(CO)C(=O)C1 + [OH] | 396 |
| C-N | O=C1CC(CO)CC[N]1 + [CH2]O | 399 |
| C-H | O=C1CC([CH]O)CCN1CO + [H] | 399 |
| C-H | O=C1C[C](CO)CCN1CO + [H] | 409 |
| C-H | O=C1CC(CO)[CH]CN1CO + [H] | 418 |
| O-H | [O]CC1CCN(CO)C(=O)C1 + [H] | 439 |
| O-H | [O]CN1CCC(CO)CC1=O + [H] | 448 |

**C#CCCC#C**

| bond | radicals formed | bond dissociation enthalpy (kJ/mol) |
| --- | --- | --- |
| C-C | C#C[CH2] + C#C[CH2] | 282 |
| C-H | C#C[CH]CC#C + [H] | 378 |
| C-C | [C]#C + C#CC[CH2] | 526 |
| C-H | [C]#CCCC#C + [H] | 558 |

**NCc1cc(S)no1**

| bond | radicals formed | bond dissociation enthalpy (kJ/mol) |
| --- | --- | --- |
| C-N | [NH2] + [CH2]c1cc(S)no1 | 306 |
| C-H | N[CH]c1cc(S)no1 + [H] | 338 |
| S-H | NCc1cc([S])no1 + [H] | 353 |
| C-S | NCc1c[c]no1 + [SH] | 384 |
| N-H | [NH]Cc1cc(S)no1 + [H] | 421 |
| C-C | [CH2]N + Sc1c[c]on1 | 435 |
| C-H | NCc1[c]c(S)no1 + [H] | 509 |

**CCCNC(=O)CO**

| bond | radicals formed | bond dissociation enthalpy (kJ/mol) |
| --- | --- | --- |
| C-C | [CH2]C + [CH2]NC(=O)CO | 349 |
| C-H | CCCNC(=O)[CH]O + [H] | 356 |
| C-C | CCCN[C]=O + [CH2]O | 360 |
| C-C | [CH3] + [CH2]CNC(=O)CO | 378 |
| C-O | [CH2]C(=O)NCCC + [OH] | 386 |
| C-H | CC[CH]NC(=O)CO + [H] | 394 |
| C-N | [CH2]CC + [NH]C(=O)CO | 407 |
| C-N | CCC[NH] + O=[C]CO | 415 |
| C-H | C[CH]CNC(=O)CO + [H] | 416 |
| C-H | [CH2]CCNC(=O)CO + [H] | 425 |
| O-H | CCCNC(=O)C[O] + [H] | 441 |
| N-H | CCC[N]C(=O)CO + [H] | 451 |

**[N-]=[N+]=NC(=O)c1ccc(C=O)cc1**

| bond | radicals formed | bond dissociation enthalpy (kJ/mol) |
| --- | --- | --- |
| C-N | [N]=[N+]=[N-] + O=[C]c1ccc(C=O)cc1 | 332 |
| C-H | [N-]=[N+]=NC(=O)c1ccc([C]=O)cc1 + [H] | 382 |
| C-C | [N-]=[N+]=NC(=O)c1cc[c]cc1 + [CH]=O | 411 |
| C-C | [N-]=[N+]=N[C]=O + O=Cc1cc[c]cc1 | 433 |
| C-H | [N-]=[N+]=NC(=O)c1c[c]c(C=O)cc1 + [H] | 476 |
| C-H | [N-]=[N+]=NC(=O)c1[c]cc(C=O)cc1 + [H] | 476 |